Conformers (calculated, isolated molecules, atoms numbered as in the SMILES, hydrogens last, from a machine-learned potential, ±0.1 kcal/mol)

**O=C(N[C@H]1CC[C@H]2CCCC[C@@H]2C1)N[C@@H]1Cc2ccccc2O1**

| conformer | shape | ΔE (kcal/mol) |
| --- | --- | --- |
| 1 | O1-C2-N3-C4 12°; C2-N3-C4-C5 76°; O1-C2-N14-C15 14°; C2-N14-C15-C16 -80°; N3 on C4 axial; C8 on C7 equatorial; C11 on C12 equatorial; C6 on C7 equatorial; C13 on C12 equatorial | 0.00 |
| 2 | O1-C2-N3-C4 167°; C2-N3-C4-C5 91°; O1-C2-N14-C15 12°; C2-N14-C15-C16 -81°; N3 on C4 axial; C8 on C7 equatorial; C11 on C12 equatorial; C6 on C7 equatorial; C13 on C12 equatorial | 1.07 |
| 3 | O1-C2-N3-C4 -172°; C2-N3-C4-C5 155°; O1-C2-N14-C15 18°; C2-N14-C15-C16 -150°; N3 on C4 axial; C8 on C7 equatorial; C11 on C12 equatorial; C6 on C7 equatorial; C13 on C12 equatorial | 1.11 |
| 4 | O1-C2-N3-C4 8°; C2-N3-C4-C5 75°; O1-C2-N14-C15 12°; C2-N14-C15-C16 -82° | 5.44 |
| 5 | O1-C2-N3-C4 -1°; C2-N3-C4-C5 -65°; O1-C2-N14-C15 16°; C2-N14-C15-C16 -163°; N3 on C4 axial; C8 on C7 equatorial; C11 on C12 equatorial; C6 on C7 equatorial; C13 on C12 equatorial | 5.49 |

**C#CC/C=C/C=C\c1cccs1**

| conformer | shape | ΔE (kcal/mol) |
| --- | --- | --- |
| 1 | C2-C3-C4-C5 0°; C4-C5-C6-C7 180°; C6-C7-C8-C9 179° | 0.00 |
| 2 | C2-C3-C4-C5 2°; C4-C5-C6-C7 175°; C6-C7-C8-C9 -33° | 0.55 |
| 3 | C2-C3-C4-C5 125°; C4-C5-C6-C7 175°; C6-C7-C8-C9 -35° | 1.33 |
| 4 | C2-C3-C4-C5 -123°; C4-C5-C6-C7 174°; C6-C7-C8-C9 -34° | 1.40 |
| 5 | C2-C3-C4-C5 -124°; C4-C5-C6-C7 -60°; C6-C7-C8-C9 -177° | 4.47 |